# Bond dissociation enthalpies, computed (isolated molecules, 298.15 K, ±0.5 kcal/mol)

## CC(=O)CC=C(C)c1ccc(F)cc1

bond: radicals formed | bond dissociation enthalpy (kcal/mol)
- C-C: acetyl radical (C[C]=O) + [CH2]C=C(C)c1ccc(F)cc1 | 65.2
- C-H: CC(=O)[CH]C=C(C)c1ccc(F)cc1 + hydrogen atom ([H]) | 77.1
- C-C: methyl radical ([CH3]) + CC(=CC[C]=O)c1ccc(F)cc1 | 84.6
- C-H: [CH2]C(=CCC(C)=O)c1ccc(F)cc1 + hydrogen atom ([H]) | 87.7
- C-C: CC(=O)CC=[C]c1ccc(F)cc1 + methyl radical ([CH3]) | 94.3
- C-C: [CH2]C(C)=O + [CH]=C(C)c1ccc(F)cc1 | 95.1
- C-H: [CH2]C(=O)CC=C(C)c1ccc(F)cc1 + hydrogen atom ([H]) | 96.5
- C-H: CC(=O)C[C]=C(C)c1ccc(F)cc1 + hydrogen atom ([H]) | 108.6
- C-H: CC(=O)CC=C(C)c1[c]cc(F)cc1 + hydrogen atom ([H]) | 112.6
- C-C: C[C]=CCC(C)=O + Fc1cc[c]cc1 | 113.8
- C-H: CC(=O)CC=C(C)c1c[c]c(F)cc1 + hydrogen atom ([H]) | 114.9
- C-F: CC(=O)CC=C(C)c1cc[c]cc1 + fluorine atom ([F]) | 126.6

## CC(=O)NCC(O)(C#N)C(N)=O

- C-C: [CH2]NC(C)=O + N#C[C](O)C(N)=O | 68.3
- C-C: CC(=O)NC[C](O)C#N + N[C]=O | 74.3
- C-O: CC(=O)NC[C](C#N)C(N)=O + hydroxyl radical ([OH]) | 87.4
- C-C: methyl radical ([CH3]) + N#CC(O)(CN[C]=O)C(N)=O | 93.0
- C-H: CC(=O)N[CH]C(O)(C#N)C(N)=O + hydrogen atom ([H]) | 97.1
- C-N: acetyl radical (C[C]=O) + N#CC(O)(C[NH])C(N)=O | 98.6
- C-H: [CH2]C(=O)NCC(O)(C#N)C(N)=O + hydrogen atom ([H]) | 98.7
- C-C: CC(=O)NC[C](O)C(N)=O + [C]#N | 100.5
- C-N: CC([NH])=O + [CH2]C(O)(C#N)C(N)=O | 102.1
- C-N: CC(=O)NCC(O)([C]=O)C#N + amino radical ([NH2]) | 105.9
- N-H: CC(=O)[N]CC(O)(C#N)C(N)=O + hydrogen atom ([H]) | 111.1
- O-H: CC(=O)NCC([O])(C#N)C(N)=O + hydrogen atom ([H]) | 111.6
- N-H: CC(=O)NCC(O)(C#N)C([NH])=O + hydrogen atom ([H]) | 115.2

## C[Si](C)(C)NC(=O)NC(F)F

- C-Si: methyl radical ([CH3]) + C[Si](C)NC(=O)NC(F)F | 94.8
- C-N: C[Si](C)(C)N[C]=O + [NH]C(F)F | 98.0
- C-N: C[Si](C)(C)NC([NH])=O + F[CH]F | 101.2
- C-H: [CH2][Si](C)(C)NC(=O)NC(F)F + hydrogen atom ([H]) | 101.8
- C-H: C[Si](C)(C)NC(=O)N[C](F)F + hydrogen atom ([H]) | 102.2
- C-N: C[Si](C)(C)[NH] + O=[C]NC(F)F | 107.2
- N-H: C[Si](C)(C)NC(=O)[N]C(F)F + hydrogen atom ([H]) | 108.7
- N-H: C[Si](C)(C)[N]C(=O)NC(F)F + hydrogen atom ([H]) | 110.9
- N-Si: C[Si](C)C + [NH]C(=O)NC(F)F | 117.2
- C-F: C[Si](C)(C)NC(=O)N[CH]F + fluorine atom ([F]) | 120.3

## CN(C)C1CC(C(=O)O)C(=O)O1

- C-N: methyl radical ([CH3]) + C[N]C1CC(C(=O)O)C(=O)O1 | 82.1
- C-N: C[N]C + O=C(O)C1C[CH]OC1=O | 85.2
- C-C: CN(C)C1C[CH]C(=O)O1 + O=[C]O | 86.0
- C-H: CN(C)C1C[C](C(=O)O)C(=O)O1 + hydrogen atom ([H]) | 89.1
- C-H: CN(C)[C]1CC(C(=O)O)C(=O)O1 + hydrogen atom ([H]) | 95.1
- C-H: [CH2]N(C)C1CC(C(=O)O)C(=O)O1 + hydrogen atom ([H]) | 95.2
- C-H: CN(C)C1[CH]C(C(=O)O)C(=O)O1 + hydrogen atom ([H]) | 99.1
- C-O: CN(C)C1CC([C]=O)C(=O)O1 + hydroxyl radical ([OH]) | 112.0
- O-H: CN(C)C1CC(C([O])=O)C(=O)O1 + hydrogen atom ([H]) | 112.6